Calculated tautomeric equilibria (isolated molecules, 298.15 K, from a machine-learned potential, ±2 kJ/mol):

{"tautomer_a": "OCC=C(O)CC(O)c1ccc(F)cc1", "tautomer_b": "O=C(CCO)CC(O)c1ccc(F)cc1", "delta_h_a_to_b_kj_per_mol": -45, "delta_g_a_to_b_kj_per_mol": -45}
{"tautomer_a": "OCCC(O)=CC(O)c1ccc(F)cc1", "tautomer_b": "O=C(CCO)CC(O)c1ccc(F)cc1", "delta_h_a_to_b_kj_per_mol": -45, "delta_g_a_to_b_kj_per_mol": -46}
{"tautomer_a": "O=C(O)C=C(O)C=COc1ccccc1", "tautomer_b": "O=C(O)CC(=O)C=COc1ccccc1", "delta_h_a_to_b_kj_per_mol": 11, "delta_g_a_to_b_kj_per_mol": 8}
{"tautomer_a": "N=C(O)c1ncc(-c2ccccc2)cn1", "tautomer_b": "NC(=O)c1ncc(-c2ccccc2)cn1", "delta_h_a_to_b_kj_per_mol": -44, "delta_g_a_to_b_kj_per_mol": -47}
{"tautomer_a": "C=C(O)NC1C=C1", "tautomer_b": "CC(=O)NC1C=C1", "delta_h_a_to_b_kj_per_mol": -98, "delta_g_a_to_b_kj_per_mol": -102}
{"tautomer_a": "CC(O)=NC1C=C1", "tautomer_b": "CC(=O)NC1C=C1", "delta_h_a_to_b_kj_per_mol": -48, "delta_g_a_to_b_kj_per_mol": -50}
{"tautomer_a": "CC=CCC(=O)CC1CC1", "tautomer_b": "CCC=CC(=O)CC1CC1", "delta_h_a_to_b_kj_per_mol": -5, "delta_g_a_to_b_kj_per_mol": -4}
{"tautomer_a": "CC=CC=C(O)CC1CC1", "tautomer_b": "CCC=CC(=O)CC1CC1", "delta_h_a_to_b_kj_per_mol": -32, "delta_g_a_to_b_kj_per_mol": -33}
{"tautomer_a": "CCC=CC(O)=CC1CC1", "tautomer_b": "CCC=CC(=O)CC1CC1", "delta_h_a_to_b_kj_per_mol": -29, "delta_g_a_to_b_kj_per_mol": -31}
{"tautomer_a": "CC=CCC(O)=CC1CC1", "tautomer_b": "CCC=CC(=O)CC1CC1", "delta_h_a_to_b_kj_per_mol": -40, "delta_g_a_to_b_kj_per_mol": -42}
{"tautomer_a": "C=C(O)COc1ccccc1", "tautomer_b": "CC(O)=COc1ccccc1", "delta_h_a_to_b_kj_per_mol": -17, "delta_g_a_to_b_kj_per_mol": -18}
{"tautomer_a": "CC(=O)COc1ccccc1", "tautomer_b": "CC(O)=COc1ccccc1", "delta_h_a_to_b_kj_per_mol": 31, "delta_g_a_to_b_kj_per_mol": 32}